Bonds broken and formed, computed (gas phase, 298.15 K, bond dissociation enthalpies in kcal/mol, ±0.5 kcal/mol)

O=C(S)C=CC(O)C(=O)O + chloromethane (CCl) -> methanethiol (CS) + O=C(Cl)C=CC(O)C(=O)O; broken S-C in O=C(S)C=CC(O)C(=O)O 75.3, C-Cl in chloromethane (CCl) 83.6; formed S-C in methanethiol (CS) 74.4, C-Cl in O=C(Cl)C=CC(O)C(=O)O 83.8; ΔH 158.9 - 158.2 = 0.7 kcal/mol